A distorted molecule, computed forces (eV/Å, ±0.009) and positions (Å). Atoms in the order of the SMILES, hydrogens last

**C=C(Br)CO/C=C\c1ccc(C#N)cc1**

Energy above the relaxed shape: 8.190 eV

Forces:
C1 4.350 -3.553 0.970
C2 -3.795 4.080 -1.466
Br3 -0.565 2.292 1.180
C4 8.352 -5.714 -0.411
O5 0.988 -1.298 -1.462
C6 -1.783 2.526 1.646
C7 -3.532 -2.516 2.865
C8 -2.400 7.106 8.609
C9 -1.091 -7.370 -6.823
C10 5.961 4.839 -0.732
C11 -3.511 -1.296 2.881
C12 -4.765 -8.380 -7.401
N13 5.306 8.613 6.657
C14 2.586 3.406 1.488
C15 -6.131 -8.400 -3.393
H16 -2.146 1.927 -0.753
H17 -0.617 0.166 -0.586
H18 -3.446 0.470 -0.880
H19 -1.324 0.187 1.286
H20 0.403 -0.792 -0.536
H21 3.152 1.121 -1.797
H22 0.274 1.254 1.266
H23 -1.504 -0.968 0.336
H24 -0.447 -0.366 -0.230
H25 5.686 2.665 -2.716

Positions:
C1 -1.487 3.025 0.694
C2 -0.865 3.002 1.892
Br3 -1.201 4.347 3.111
C4 -0.230 2.096 2.682
O5 0.116 0.910 1.791
C6 1.260 0.972 0.899
C7 1.569 0.306 -0.237
C8 0.906 -0.988 -0.770
C9 -0.313 -1.220 0.050
C10 -1.081 -2.396 -0.633
C11 -0.449 -2.908 -1.929
C12 -1.233 -4.041 -2.368
N13 -1.859 -5.048 -3.114
C14 0.695 -2.535 -2.543
C15 1.406 -1.356 -1.880
H16 -0.930 2.072 0.268
H17 -1.804 3.948 0.281
H18 0.954 2.314 3.097
H19 -0.671 1.516 3.434
H20 1.751 1.926 1.178
H21 2.413 0.655 -0.638
H22 -0.709 -0.938 0.968
H23 -2.023 -2.663 -0.294
H24 1.164 -2.981 -3.400
H25 2.204 -0.945 -2.184